**Bond lengths and angles, calculated (gas phase, atoms numbered as in the SMILES, hydrogens last)**

O=C(OC(F)(F)F)[C@]1(NO)CS[C@@H]2CC[C@@H](C(F)(F)F)C[C@]2(Br)C1:

bond	length (Å)
O1=C2	1.191
C2-O3	1.380
O3-C4	1.371
C4-F5	1.321
C4-F6	1.321
C4-F7	1.323
C2-C8	1.526
C8-N9	1.456
N9-O10	1.441
C8-C11	1.533
C11-S12	1.799
S12-C13	1.811
C13-C14	1.532
C14-C15	1.524
C15-C16	1.524
C16-C17	1.511
C17-F18	1.339
C17-F19	1.339
C17-F20	1.338
C16-C21	1.529
C21-C22	1.534
C22-Br23	1.974
C22-C24	1.531
C24-C8	1.543
C22-C13	1.534
N9-H25	1.017
O10-H26	0.960
C11-H27	1.088
C11-H28	1.087
C13-H29	1.092
C14-H30	1.092
C14-H31	1.089
C15-H32	1.089
C15-H33	1.093
C16-H34	1.093
C21-H35	1.090
C21-H36	1.091
C24-H37	1.090
C24-H38	1.094

angle	value (degrees)
O1-C2-O3	123.5
O1-C2-C8	125.7
O3-C2-C8	110.6
C2-O3-C4	117.7
O3-C4-F5	106.5
O3-C4-F6	112.1
O3-C4-F7	111.9
F5-C4-F6	108.7
F5-C4-F7	108.6
F6-C4-F7	108.9
C2-C8-N9	108.0
C2-C8-C11	107.5
C2-C8-C24	105.2
N9-C8-C11	113.4

O=C(OC(F)(F)F)[C@H]1[C@H]2CCCCC[C@H]2[C@@H]1Oc1ccnnc1:

bond	length (Å)
O1=C2	1.194
C2-O3	1.385
O3-C4	1.372
C4-F5	1.320
C4-F6	1.323
C4-F7	1.321
C2-C8	1.489
C8-C9	1.571
C9-C10	1.519
C10-C11	1.530
C11-C12	1.526
C12-C13	1.527
C13-C14	1.529
C14-C15	1.516
C15-C16	1.530
C16-O17	1.414
O17-C18	1.351
C18:C19	1.377
C19:C20	1.398
C20:N21	1.325
N21:N22	1.340
N22:C23	1.321
C16-C8	1.537
C23:C18	1.403
C15-C9	1.556
C8-H24	1.088
C9-H25	1.089
C10-H26	1.093
C10-H27	1.094
C11-H28	1.095
C11-H29	1.091
C12-H30	1.094
C12-H31	1.092
C13-H32	1.095
C13-H33	1.091
C14-H34	1.092
C14-H35	1.094
C15-H36	1.091
C16-H37	1.092
C19-H38	1.079
C20-H39	1.081
C23-H40	1.081

angle	value (degrees)
O1-C2-O3	123.2
O1-C2-C8	127.4
O3-C2-C8	109.3
C2-O3-C4	118.1
O3-C4-F5	106.6
O3-C4-F6	111.8
O3-C4-F7	112.0
F5-C4-F6	108.6
F5-C4-F7	108.7
F6-C4-F7	108.9
C2-C8-C9	115.0
C2-C8-C16	118.2
C9-C8-C16	88.5
C8-C9-C10	116.1

O=C(OC(F)(F)F)[C@H]1[C@H]2CCCCC[C@@H]2[C@@H]1Oc1ccnnc1:

bond	length (Å)
O1=C2	1.193
C2-O3	1.386
O3-C4	1.371
C4-F5	1.322
C4-F6	1.320
C4-F7	1.323
C2-C8	1.490
C8-C9	1.569
C9-C10	1.511
C10-C11	1.529
C11-C12	1.534
C12-C13	1.537
C13-C14	1.535
C14-C15	1.515
C15-C16	1.537
C16-O17	1.420
O17-C18	1.349
C18:C19	1.378
C19:C20	1.397
C20:N21	1.325
N21:N22	1.339
N22:C23	1.321
C16-C8	1.548
C23:C18	1.403
C15-C9	1.540
C8-H24	1.088
C9-H25	1.091
C10-H26	1.092
C10-H27	1.095
C11-H28	1.094
C11-H29	1.091
C12-H30	1.094
C12-H31	1.091
C13-H32	1.093
C13-H33	1.091
C14-H34	1.090
C14-H35	1.092
C15-H36	1.093
C16-H37	1.089
C19-H38	1.079
C20-H39	1.081
C23-H40	1.082

angle	value (degrees)
O1-C2-O3	123.4
O1-C2-C8	127.4
O3-C2-C8	109.2
C2-O3-C4	118.1
O3-C4-F5	112.0
O3-C4-F6	106.6
O3-C4-F7	111.9
F5-C4-F6	108.7
F5-C4-F7	108.9
F6-C4-F7	108.6
C2-C8-C9	112.8
C2-C8-C16	112.9
C9-C8-C16	88.0
C8-C9-C10	121.4

O=C(OC(F)(F)F)[C@H]1C[C@H](/N=C/n2cncn2)O1:

bond	length (Å)
O1=C2	1.187
C2-O3	1.386
O3-C4	1.372
C4-F5	1.320
C4-F6	1.320
C4-F7	1.323
C2-C8	1.509
C8-C9	1.541
C9-C10	1.535
C10-N11	1.422
N11=C12	1.262
C12-N13	1.396
N13:C14	1.355
C14:N15	1.311
N15:C16	1.368
C16:N17	1.315
C10-O18	1.450
O18-C8	1.425
N17:N13	1.360
C8-H19	1.088
C9-H20	1.085
C9-H21	1.086
C10-H22	1.090
C12-H23	1.085
C14-H24	1.075
C16-H25	1.075

angle	value (degrees)
O1-C2-O3	124.6
O1-C2-C8	127.4
O3-C2-C8	107.9
C2-O3-C4	118.0
O3-C4-F5	106.6
O3-C4-F6	112.0
O3-C4-F7	111.7
F5-C4-F6	108.8
F5-C4-F7	108.7
F6-C4-F7	108.9
C2-C8-C9	112.0
C2-C8-O18	111.6
C9-C8-O18	91.8
C8-C9-C10	84.1